## Calculated geometry (gas phase, Å, at the energy minimum)

32
C13H15NO3
C 1.019 0.395 -1.831
H 1.651 -0.418 3.303
C -1.762 1.311 -1.432
N -1.880 -2.170 1.081
H 0.115 -1.063 2.728
H 2.767 0.392 1.174
H -0.161 -1.113 -2.757
H 0.938 -1.736 -1.550
H 1.747 2.021 -0.551
O -1.315 2.423 -0.841
H 3.051 1.078 -2.456
H -0.256 -2.856 0.028
H 3.005 -0.569 -1.679
O -2.146 1.305 -2.570
C 1.804 0.223 0.678
C 0.745 0.651 1.669
C -2.741 -0.034 0.424
C -1.777 0.082 -0.570
H 0.571 1.148 -2.462
O -0.009 1.584 1.461
H -3.498 -1.289 1.996
C 0.255 -0.913 -1.767
H 1.732 -0.860 0.556
H 0.120 0.421 3.697
H -0.881 2.201 0.005
C -0.852 -0.948 -0.743
C -0.964 -2.039 0.119
C -2.758 -1.174 1.216
C 2.523 0.391 -1.814
C 1.763 0.943 -0.639
C 0.661 -0.141 2.942
H -3.464 0.754 0.585

Structure: CC(=O)C[C@H]1C[C@H]1Cc1cnccc1C(=O)O

32
C13H15NO3
C 0.164 0.568 -1.412
C 0.369 0.434 1.816
H -0.806 -1.195 0.914
C -0.680 2.649 1.110
H 1.122 1.965 -0.595
C -1.947 3.423 0.902
O -0.911 1.119 -1.355
H -0.936 1.716 2.952
C 0.878 -1.821 -1.059
O 0.382 3.042 0.665
H -0.528 -0.424 -3.809
H 1.350 -3.910 -0.985
C 0.068 -2.481 -3.596
C 0.339 -0.834 -1.887
N 0.582 -3.445 -2.831
H -1.722 4.449 0.629
C -0.088 -1.171 -3.165
H -2.588 3.386 1.781
H 1.320 0.914 1.634
O 1.320 1.128 -1.061
H -0.239 -2.771 -4.592
C 0.413 -0.784 2.692
C 0.957 -3.106 -1.597
H -2.477 2.941 0.078
C -0.801 1.376 1.917
H -0.430 -0.971 3.342
H 2.187 -0.947 0.396
C 1.295 -1.576 0.369
C 0.204 -0.939 1.212
H 1.372 -1.079 3.093
H -1.737 0.882 1.644
H 1.570 -2.540 0.800

Structure: CC(=O)C[C@H]1C[C@@H]1Cc1cnccc1C(=O)O

25
C9H14O2
H 1.284 1.784 -1.150
H 0.606 -0.898 -3.709
C 0.235 -0.093 -3.082
C -0.181 -0.163 1.385
O -1.849 -0.634 -0.232
H 0.465 0.875 -3.525
C 0.619 0.992 -0.792
H 0.304 -2.743 0.448
H -0.400 1.361 -0.926
C 0.813 -0.203 -1.699
H 0.479 2.861 1.146
H 1.926 0.310 0.763
C -1.017 -1.083 0.534
H -1.199 1.170 2.893
C -0.816 1.155 1.875
H -0.961 -2.887 1.666
C 0.522 1.870 1.594
C -0.751 -2.557 0.648
H -0.850 -0.166 -2.997
O 1.388 -1.202 -1.318
H 0.281 -0.716 2.203
H 1.154 1.907 2.479
C 0.915 0.699 0.664
H -1.368 -3.107 -0.056
H -1.600 1.466 1.188

Structure: CC(=O)C[C@H]1CC[C@H]1C(C)=O

24
C7H14N2O
H -0.563 -3.623 0.875
H 0.096 2.481 -2.080
H -2.023 -2.869 0.175
O 0.958 -2.148 -0.500
C -0.190 -1.841 -0.246
N 0.747 0.354 1.364
N 1.990 -0.289 1.639
H -1.259 1.918 0.616
H -1.525 1.797 -1.862
H -1.604 -0.251 -0.161
C 0.174 0.493 -1.143
H 1.706 1.598 -0.048
C -0.379 2.214 0.045
C 0.725 1.149 0.155
H 2.759 0.307 1.340
H -1.330 -0.913 -1.760
H -1.240 -2.128 1.566
C -1.058 -2.685 0.646
C -0.519 1.842 -1.449
H 0.917 0.141 -1.854
H 2.026 -1.119 1.059
C -0.825 -0.604 -0.838
H 0.536 0.938 2.161
H -0.116 3.238 0.300

Structure: CC(=O)C[C@H]1CC[C@H]1NN

24
C7H14N2O
H 1.087 2.089 0.105
H 0.700 2.763 -2.467
C -0.780 -0.825 0.894
C 0.560 1.713 -2.722
H 0.868 0.767 2.985
H 1.157 1.448 -3.590
H -1.695 -0.326 0.569
C 0.421 1.272 -0.200
O 1.555 -0.194 -1.709
C 0.404 0.184 0.846
H -0.667 1.375 2.334
N -0.738 -2.112 0.253
H -0.569 1.722 -0.310
C -0.666 -0.811 2.425
H 0.058 -1.811 -1.588
H 0.134 -2.572 0.494
H 0.027 -1.583 2.761
H -1.583 -0.875 3.004
C 0.049 0.553 2.302
C 0.910 0.824 -1.560
H -0.496 1.571 -2.954
H -1.229 -2.832 -1.528
N -0.852 -1.968 -1.168
H 1.343 -0.374 0.823

Structure: CC(=O)C[C@H]1CC[C@@H]1NN

42
C12H22N2O3S3
H -1.082 -1.551 0.171
H 3.959 0.003 -3.890
S -1.187 -2.238 2.405
H 2.649 0.739 -1.757
C 1.717 -1.424 -0.434
C -3.466 2.011 1.095
H 1.269 1.297 0.258
H 2.952 -0.436 -5.287
C 1.687 0.405 -2.157
C 2.978 0.116 -4.353
H -3.452 -0.470 -0.123
H -3.366 0.929 -1.214
H -0.467 0.613 4.305
H -1.958 -0.100 -1.010
H 2.558 -0.956 0.078
C -2.808 0.336 -0.492
O 0.978 1.915 2.603
H 1.500 -2.464 1.457
C 1.927 -0.410 -3.412
S -2.573 -0.699 2.556
H 2.114 -2.091 -1.198
O 2.129 -0.279 2.395
H 0.030 -0.782 -1.590
C 0.887 -0.324 -1.089
H 0.117 -0.943 4.067
C -1.591 0.638 1.624
N -2.360 1.223 0.571
C 0.893 -2.235 0.583
H -0.313 1.380 -0.465
C -0.213 0.039 1.229
H -4.241 1.390 1.564
N 0.325 0.049 4.030
H 0.569 -3.178 0.143
S 0.941 0.486 2.589
H -3.092 2.721 1.831
H 1.167 1.316 -2.476
H 2.830 1.180 -4.537
C 0.414 0.689 -0.040
O 1.301 -1.420 -3.650
H -1.434 1.433 2.349
C -0.366 -1.473 0.989
H -3.923 2.567 0.279

Structure: CC(=O)C[C@H]1CC[C@H]2SS[C@H](N(C)C)[C@]2(S(N)(=O)=O)C1